Enthalpies of isomers (computed, isolated molecules, 298.15 K)

C6H15NO2 (±0.19 kcal/mol)

isomer: relative enthalpy (kcal/mol)
CC(C)C[C@H](O)[C@H](N)O: 1.2
CC(C)C[C@H](O)[C@@H](N)O: 0.0

C12H13FO2 (±0.2 kcal/mol)

Cc1ccc([C@H]2C(=O)OC[C@H]2CF)cc1: 1.0
Cc1ccc([C@H]2C(=O)OC[C@@H]2CF)cc1: 0.0

C13H25N5O4 (±0.9 kcal/mol)

CO[C@]1(N)N[C@H]2CCOC[C@H]([N+](=O)[O-])C[C@@H]2[C@@]2(NN)CC[C@H]21: 53.9
CO[C@H](Oc1nnnn1CC[C@@H]1CCCO1)N(O)C(C)(C)C: 27.6
CCO[C@H]1CCC[C@H](OCn2nc(O)nc2N(C)C)[C@@H]1NO: 0.0